# Reaction enthalpies from bond strengths, calculated (gas phase, 298.15 K, bond dissociation enthalpies in kJ/mol, ±2 kJ/mol)

C=Cc1cc(OC(C)=O)[nH]n1 + hydrogen ([H][H]) -> C=Cc1cc(OC=O)[nH]n1 + methane (C); broken C-C in C=Cc1cc(OC(C)=O)[nH]n1 403, H-H in hydrogen ([H][H]) 435; formed C-H in C=Cc1cc(OC=O)[nH]n1 415, C-H in methane (C) 438; ΔH 838 - 853 = -15 kJ/mol